Computed geometry and vibrations of CC(=O)C[C@H](O)/C=C/Cl, C6H9ClO2 (gas phase, Å, at the energy minimum)

18
C6H9ClO2
H 0.3744 1.6085 0.6226
H -1.3891 1.9455 -2.3785
H -0.0595 -2.5606 2.8616
Cl 0.3157 2.3877 -3.9870
C -0.1321 -0.9536 1.4604
H 0.0033 -3.0601 1.1527
H 1.5374 1.3924 -1.6231
H -1.7501 0.9172 0.7426
O -1.4750 1.1398 -0.1534
H 1.4012 -0.5976 0.0227
H 1.4250 -2.3515 1.8974
C -0.3176 1.8748 -2.4639
C 0.3190 -0.4640 0.1022
O -0.8494 -0.2785 2.1721
C -0.0723 0.9868 -0.1633
H -0.1312 -1.1059 -0.6605
C 0.3356 -2.3191 1.8803
C 0.4645 1.4383 -1.4850

Frequencies (harmonic, cm-1): 45, 58, 91, 106, 154, 198, 226, 284, 332, 386, 457, 505, 558, 578, 652, 796, 837, 862, 867, 931, 960, 987, 1018, 1096, 1160, 1196, 1220, 1240, 1281, 1312, 1348, 1388, 1404, 1436, 1454, 1473, 1486, 1690, 1761, 2993, 3033, 3047, 3079, 3117, 3167, 3180, 3245, 3781
Zero-point energy: 89.3 kcal/mol
Entropy at 298.15 K (vibrations below 60 cm^-1 counted as 60): 426.0 J/(mol K)
Rotational constants (GHz): 4.281, 0.483, 0.448